**Geometry, computed (gas phase, Å, at the energy minimum)**

Cc1ccc([C@H](CO)C[N+](=O)[O-])cc1, C10H13NO3:

27
C10H13NO3
O -3.9299 1.8769 0.1421
C -2.0187 0.7915 0.9145
C 4.1948 -0.9155 0.4648
N -3.4999 0.9678 0.8471
C -1.9812 0.3724 -1.5881
H -1.4235 -0.1706 -2.3490
H 2.1662 -2.6007 1.1393
H -1.5822 1.7793 0.8061
H -0.2528 -2.2575 0.8591
C 2.7180 -0.7194 0.2700
C 2.2194 0.4426 -0.3184
C 0.4377 -1.4903 0.5315
H 0.4903 1.5452 -0.9516
H -1.8037 0.3678 1.8894
H 2.9106 1.2014 -0.6623
H 4.5142 -0.5166 1.4283
C -1.5489 -0.1379 -0.2060
H 4.4560 -1.9719 0.4416
O -4.1942 0.1747 1.4574
C 1.8052 -1.6842 0.6904
O -1.7219 1.7499 -1.7887
H -2.4461 2.2326 -1.3783
H -2.0275 -1.1092 -0.0554
C -0.0567 -0.3279 -0.0572
H 4.7638 -0.4045 -0.3096
C 0.8536 0.6429 -0.4802
H -3.0428 0.1613 -1.7367

Rotational constants (GHz): 1.637, 0.340, 0.307

FC(F)(F)c1ccc(C[SiH2]c2cccs2)cc1, C12H11F3SSi:

28
C12H11F3SSi
H -0.4259 0.0816 -3.1163
C -1.4303 -0.1484 3.1435
H -0.7845 1.2497 4.7172
H 2.4365 -0.9219 0.7801
H -2.8544 3.1486 -0.3954
C 1.6941 -1.6218 -1.1076
C 1.1293 0.5060 -0.1429
S -1.3100 2.3378 2.5994
C 2.4716 -2.9004 -1.0586
H -2.9105 0.8245 -1.0829
C -1.1093 1.0544 3.7090
C -1.8289 1.2885 1.3392
F 3.6962 -2.7609 -1.5908
C -0.4735 2.0816 -1.2759
Si -2.1228 1.8653 -0.3928
C -1.8368 -0.0121 1.7907
H 0.7935 -2.0593 -3.0045
F 2.6464 -3.3338 0.1956
H 1.2139 1.2152 0.6704
H 0.0729 2.8894 -0.7852
C 0.8897 -1.3392 -2.2052
C 0.3175 0.8086 -1.2389
F 1.8675 -3.8821 -1.7382
H -0.6639 2.3918 -2.3051
C 0.2053 -0.1326 -2.2637
C 1.8166 -0.6975 -0.0757
H -2.1212 -0.8446 1.1634
H -1.3790 -1.0881 3.6712

Rotational constants (GHz): 0.691, 0.203, 0.174

NS(=O)(=O)[C@H]1CC[C@]23CN(C=O)CN[C@@H]2NC[C@H]13, C10H18N4O3S:

36
C10H18N4O3S
N 4.1453 0.0748 1.4078
H -0.2444 0.5503 -2.2783
H 4.9213 -0.5427 1.5976
N -1.5857 -2.1546 0.2919
H -1.5772 -1.3219 -1.5821
C -2.8590 0.8625 -1.3997
H -3.7037 -0.7834 -0.5474
H -0.9126 -0.1832 1.8931
H -2.8493 0.4328 -2.4110
O 3.7491 -1.7840 -0.1919
C -0.4593 -0.1180 -0.2323
C -1.7616 2.9340 -0.7417
N -2.8950 -0.1941 -0.3800
C 1.0694 0.5752 1.4863
C -1.6879 -0.9727 -0.5377
H -1.7945 -1.8846 1.2462
O 3.1280 0.5445 -0.8211
C 0.6419 -1.1902 -0.1832
S 3.2386 -0.4945 0.1571
H -0.0300 -3.2222 -0.6231
H -3.7362 1.4972 -1.2959
C -0.1509 -2.4934 0.1767
H 0.3920 1.7130 -1.1027
H 4.4374 1.0280 1.2475
H 1.2926 0.6781 2.5454
C 1.6431 -0.7214 0.8961
H 1.7970 -1.4852 1.6588
C -0.4244 0.4837 1.1797
C -0.3905 0.9813 -1.2845
H 1.4920 1.4364 0.9670
N -1.6762 1.6752 -1.2483
H -2.8024 3.2854 -0.6762
H -0.9216 1.4478 1.2442
H 1.1337 -1.3211 -1.1470
H 0.1995 -2.9547 1.0978
O -0.8187 3.6217 -0.4094

Rotational constants (GHz): 0.672, 0.291, 0.233